Distorted molecules, calculated positions (pm), displacements from the relaxed shape (pm), forces (nN, ±0.014) and work on the way back, half of force times distance (zJ). Atoms in the order of the SMILES, hydrogens last

## CC(C)[C@H]1CC[C@H](C)C1=O

26
positions, displacements, forces, work
C -239.5 168.9 -80.1 -2.6 5.6 -3.8 0.300 -1.689 7.266 19
C -175.4 34.4 -31.1 3.7 7.5 9.6 -8.664 -4.487 -6.254 63
C -222.5 -16.2 104.2 -0.5 -1.1 4.7 -5.219 -7.318 -4.159 4
C -37.0 19.3 -54.8 -9.6 -6.7 3.2 6.946 11.925 -3.731 79
C 57.8 123.5 28.4 0.6 6.7 -3.3 2.363 -8.896 2.009 32
C 210.1 54.0 20.7 14.1 2.4 -7.7 -5.455 -1.975 5.406 62
C 170.6 -98.2 29.2 4.0 -0.1 -7.3 -0.809 -0.098 0.649 4
C 281.3 -205.4 -17.9 7.0 -13.3 -3.8 -3.105 11.684 6.119 100
C 26.7 -103.5 -46.9 -8.1 8.4 -8.3 8.077 -0.610 6.140 61
O -21.3 -206.2 -68.6 -8.6 9.7 9.0 -3.877 -7.921 -2.751 34
H -200.5 243.8 -7.6 0.7 3.9 -0.2 -0.865 0.118 -0.925 0
H -204.9 191.9 -173.3 3.7 -1.2 4.0 1.015 0.963 -4.054 7
H -349.3 163.1 -71.1 -3.5 1.1 -0.3 0.966 0.176 -0.388 2
H -219.0 -42.7 -114.2 -1.0 4.5 -3.4 0.911 2.052 2.911 1
H -197.6 63.3 160.7 -6.8 5.4 -13.6 1.738 2.777 5.532 36
H -343.5 -24.7 106.3 -12.9 -2.1 1.5 4.486 0.532 -0.250 30
H -187.7 -133.7 120.8 -7.0 -21.5 -5.8 -0.655 5.635 0.239 59
H -7.3 55.0 -165.2 -2.3 3.1 -2.8 -1.407 -1.138 2.700 4
H 28.8 108.3 133.1 10.0 -7.1 -0.8 0.038 0.545 -0.056 2
H 57.6 222.6 7.2 -0.9 2.3 9.1 -0.415 4.442 -1.739 3
H 250.9 76.3 -71.5 5.9 2.6 -4.8 2.334 1.124 -2.466 -14
H 265.0 73.6 118.2 3.5 -12.7 9.9 -0.228 0.813 -2.857 20
H 152.6 -118.3 143.9 10.5 4.6 3.3 -0.394 0.419 -3.467 7
H 252.3 -295.2 -17.9 13.5 -0.4 -5.0 -3.871 -10.935 0.342 25
H 305.9 -173.3 -106.4 4.6 -6.3 10.2 2.821 2.136 -7.933 41
H 355.6 -184.1 51.0 -8.5 1.2 3.7 2.970 -0.277 1.717 10

Sum of the work: 688 zJ. Energy above the relaxed shape: 697 zJ

## CSC#CCOC(F)(F)F

15
positions, displacements, forces, work
C -229.0 -294.8 100.1 0.8 -12.4 9.4 9.638 24.048 3.611 128
S -104.9 -311.2 -12.4 -16.8 0.3 5.6 7.908 0.523 -3.256 75
C -7.8 -161.5 4.8 4.0 0.8 12.0 -15.043 -29.107 -0.473 45
C 34.0 -61.5 5.0 -12.2 -5.4 8.0 15.696 30.080 -0.225 178
C 124.5 65.9 5.5 6.7 -3.7 1.3 -14.192 2.662 2.192 51
O 71.7 160.9 -96.8 11.0 0.0 -4.8 1.452 1.416 1.257 -5
C 122.1 296.1 -93.5 1.4 15.8 3.1 -1.254 -7.908 7.927 51
F 57.1 356.3 -177.4 -1.8 1.8 9.0 -3.442 4.616 -5.273 16
F 248.6 294.9 -116.8 -1.2 23.2 14.0 2.699 0.968 -0.041 -9
F 99.3 356.6 33.3 -17.7 12.1 12.4 1.049 -1.674 -3.093 39
H -192.9 -248.8 198.5 3.1 12.9 6.7 -1.746 -2.335 -1.852 24
H -288.5 -215.8 41.0 1.1 -15.5 -11.6 0.360 -0.615 2.914 12
H -281.6 -362.4 85.8 6.3 11.9 -3.5 -13.415 -18.965 -1.148 153
H 108.5 121.9 100.6 -0.7 8.9 -3.2 0.408 -1.287 -0.635 5
H 217.6 49.6 -8.2 -5.5 -4.8 10.9 9.880 -2.424 -1.907 32

Sum of the work: 795 zJ. Energy above the relaxed shape: 732 zJ

## CC(=O)O[C@H]1NC(=O)NC1=O

17
positions, displacements, forces, work
C 6.7 -98.1 286.2 0.2 0.8 -1.2 0.070 -0.333 0.168 0
C 30.1 -108.7 138.9 2.5 0.2 -0.9 -1.504 0.558 1.078 2
O 37.3 -209.3 74.9 -3.1 0.9 -1.1 0.563 -1.089 -0.666 1
O 30.4 13.6 83.6 0.1 -0.2 1.3 0.375 0.746 -0.696 1
C 54.7 12.2 -56.4 -0.2 2.4 1.4 1.409 -0.653 -0.942 2
N -52.8 -38.9 -134.8 1.9 1.8 -1.3 -0.314 -2.767 0.941 3
C -107.5 48.2 -222.9 -1.9 -2.7 -0.9 5.929 3.232 4.255 12
O -192.0 33.5 -299.7 0.7 -2.0 3.6 -5.625 -1.367 -4.947 10
N -33.9 168.8 -204.0 0.1 -0.4 -4.4 2.208 -0.866 2.609 5
C 66.9 159.2 -103.3 2.8 3.6 1.7 -5.022 -3.950 -3.285 17
O 141.5 240.5 -65.4 0.2 1.8 0.2 2.611 3.066 1.341 -3
H 10.0 -197.3 329.0 2.0 0.8 -1.8 0.037 -0.171 0.142 0
H -90.6 -52.9 307.8 -1.3 -2.0 1.0 0.383 0.000 -0.322 0
H 84.5 -36.3 329.1 0.4 0.4 -2.2 0.050 0.232 0.281 0
H 148.0 -45.4 -77.5 0.5 -0.9 -1.8 -0.956 0.874 0.551 1
H -72.0 -139.5 -142.3 3.0 -0.9 -0.3 0.319 1.582 0.266 0
H -52.7 254.3 -249.9 0.8 0.2 -0.2 -0.531 0.904 -0.775 0

Sum of the work: 52 zJ. Energy above the relaxed shape: 51 zJ

## C=C[C@H](OC=N)c1ccc(F)cc1

23
positions, displacements, forces, work
C 94.4 313.6 -17.1 0.0 0.0 0.0 -0.033 -0.017 -0.009 0
C -7.0 227.7 -10.4 0.0 0.0 0.0 1.142 -0.116 0.469 0
C -6.9 98.2 64.7 0.0 0.0 0.0 0.084 -1.166 1.486 0
O 122.6 73.9 140.0 0.6 -9.4 13.1 -1.303 11.727 -16.438 163
C 126.9 5.2 235.5 0.0 0.0 0.0 0.656 -8.529 11.976 0
N 25.7 -51.5 286.2 0.0 0.0 0.0 -1.038 -1.344 1.551 0
C -35.7 -19.5 -25.5 0.0 0.0 0.0 0.305 0.087 0.188 0
C 37.7 -37.1 -142.6 0.0 0.0 0.0 0.017 0.010 -0.056 0
C 12.7 -144.9 -226.5 0.0 0.0 0.0 0.006 0.007 -0.017 0
C -87.6 -233.6 -191.4 0.0 0.0 0.0 0.036 -0.036 -0.045 0
F -112.9 -337.8 -272.4 0.0 0.0 0.0 0.009 0.043 0.033 0
C -162.3 -219.2 -76.0 0.0 0.0 0.0 -0.024 0.042 0.023 0
C -135.1 -111.3 7.3 0.0 0.0 0.0 -0.037 -0.016 0.083 0
H 85.5 404.7 -74.3 0.0 0.0 0.0 0.024 0.005 0.027 0
H 187.5 294.6 34.4 0.0 0.0 0.0 0.009 -0.009 0.006 0
H -99.4 248.1 -63.2 0.0 0.0 0.0 -0.029 -0.175 0.104 0
H -82.5 101.1 143.5 0.0 0.0 0.0 0.000 -0.019 -0.124 0
H 229.2 -0.6 271.7 0.0 0.0 0.0 0.247 -0.495 0.760 0
H 53.7 -104.0 368.3 0.0 0.0 0.0 -0.116 -0.011 -0.034 0
H 114.7 34.2 -168.5 0.0 0.0 0.0 0.011 0.004 -0.015 0
H 68.4 -160.4 -317.7 0.0 0.0 0.0 -0.004 0.000 0.011 0
H -239.0 -291.5 -52.4 0.0 0.0 0.0 0.011 0.022 0.002 0
H -189.9 -99.1 99.6 0.0 0.0 0.0 0.029 -0.013 0.016 0

Sum of the work: 163 zJ. Energy above the relaxed shape: 141 zJ

## CC(=O)CCC(=O)C(=O)C[S@](C)=O

25
positions, displacements, forces, work
C 30.5 333.4 -39.6 1.8 -0.7 1.2 -1.389 0.535 -1.516 2
C 20.8 185.6 -69.2 0.8 -1.2 -1.0 1.252 -1.738 2.249 0
O 70.3 102.2 9.9 1.9 -2.1 3.3 -1.753 2.345 -2.917 9
C -54.9 142.8 -196.1 -0.4 -0.7 -3.6 1.283 -1.009 2.225 4
C -37.6 -9.7 -216.2 4.0 -3.3 -2.1 -3.891 1.694 0.643 11
C -98.4 -80.4 -95.3 1.4 -1.4 0.3 -3.388 1.673 0.352 3
O -213.6 -56.3 -53.9 -3.6 -1.2 -2.3 3.860 -0.823 -1.367 5
C -14.1 -186.8 -29.4 1.1 1.8 0.3 -1.171 -0.573 1.005 1
O 81.4 -230.0 -87.9 -2.1 1.4 -2.7 1.431 -0.517 -0.605 1
C -61.2 -238.7 103.1 1.4 -1.6 -0.8 -1.481 1.174 0.451 2
S -31.8 -118.8 242.2 -0.1 -0.8 2.4 0.596 2.432 -4.095 6
C 146.2 -124.3 229.2 -1.2 -0.6 -1.3 0.162 0.513 2.284 2
O -69.0 -187.7 361.9 0.9 3.5 -0.7 -1.019 -2.310 3.601 6
H 86.1 353.2 50.3 0.2 1.2 0.7 0.139 -0.097 0.412 0
H -73.0 375.2 -32.4 -1.2 0.3 -2.7 1.205 -0.544 0.149 1
H 76.1 387.0 -124.9 1.0 1.8 0.3 -0.163 -0.505 0.576 0
H -16.8 200.7 -277.9 0.7 0.8 0.3 0.380 0.333 -0.924 0
H -158.4 172.6 -181.6 1.1 1.3 -2.1 -0.335 -0.311 -0.044 0
H 62.9 -36.6 -229.0 0.7 -0.6 -1.3 2.005 -0.617 -0.371 -1
H -98.9 -36.8 -303.3 -1.0 -0.3 -0.7 0.549 -0.271 0.210 0
H -171.5 -251.2 102.7 -0.7 -2.6 -2.2 1.072 0.171 0.020 1
H -11.9 -328.6 134.4 0.4 0.9 2.9 0.499 -0.803 -0.142 0
H 178.9 -76.3 140.5 -1.5 4.6 4.4 0.350 0.146 -1.659 4
H 177.7 -226.5 242.5 -2.2 0.3 0.7 0.371 -0.511 -0.348 1
H 187.0 -64.4 312.1 3.5 -1.1 -1.3 -0.565 -0.387 -0.190 1

Sum of the work: 59 zJ. Energy above the relaxed shape: 58 zJ